Geometry, calculated (gas phase, Å, at the energy minimum)

22
C9H12O
H 2.844 -3.644 1.872
H -0.382 0.631 -2.387
C -2.836 -0.010 -1.992
H -3.864 -0.101 -2.331
H 2.906 -3.021 0.223
C -1.015 1.470 -2.073
C 1.604 -0.677 2.007
H 0.473 0.122 -0.232
H -2.807 -0.080 -0.902
C 0.061 1.184 1.613
O -2.361 1.238 -2.450
H -2.244 -0.830 -2.411
C -0.085 0.951 0.191
C -0.862 1.700 -0.604
H -0.490 2.014 2.038
H -0.711 2.356 -2.630
C 3.083 -2.771 1.267
H 0.872 0.687 3.485
C 2.273 -1.627 1.672
C 0.829 0.438 2.433
H 4.143 -2.554 1.390
H -1.432 2.522 -0.182
SMILES: CC#C/C=C\C=C\COC